Enthalpies of isomers (computed, gas phase, 298.15 K):

C14H16O3 (±0.7 kcal/mol)

| isomer | relative enthalpy (kcal/mol) |
| --- | --- |
| COc1ccc([C@H]2COC(=O)[C@@H]2C2CC2)cc1 | 31.3 |
| C=C[C@H](OC(=O)CCC(C)=O)c1ccccc1 | 14.2 |
| COC(=O)[C@H]1C[C@@H](c2ccccc2)CCC1=O | 0.0 |

C10H11NSi (±0.2 kcal/mol)

| isomer | relative enthalpy (kcal/mol) |
| --- | --- |
| N#Cc1ccc(/C=C\C[SiH3])cc1 | 1.5 |
| N#Cc1ccc(/C=C/C[SiH3])cc1 | 0.0 |

C13H22O3 (±0.3 kcal/mol)

| isomer | relative enthalpy (kcal/mol) |
| --- | --- |
| COC(=O)[C@]1(CO)CC[C@H]2CCCCC[C@H]21 | 1.7 |
| COC(=O)[C@]1(CO)CC[C@@H]2CCCCC[C@@H]21 | 1.6 |
| COC(=O)[C@]1(CO)CC[C@@H]2CCCCC[C@H]21 | 1.2 |
| COC(=O)[C@]1(CO)CC[C@H]2CCCCC[C@@H]21 | 0.0 |